Computed conformers (gas phase, atoms numbered as in the SMILES, hydrogens last, ±0.1 kcal/mol)

**O/N=C\[C@@H](O[C@@H]1CCCCc2nc[nH]c2C1)c1ccccc1**

conformer  shape                                                                                                                         ΔE (kcal/mol)
1          H23-O1-N2-C3 170°; N2-C3-C4-O5 98°; C3-C4-O5-C6 -158°; C4-O5-C6-C7 -159°; C3-C4-C17-C18 90°; hydrogen bond N14-H···O1 2.15 Å  0.00
2          H23-O1-N2-C3 -179°; N2-C3-C4-O5 146°; C3-C4-O5-C6 -165°; C4-O5-C6-C7 -153°; C3-C4-C17-C18 -84°                                0.11
3          H23-O1-N2-C3 -179°; N2-C3-C4-O5 150°; C3-C4-O5-C6 -144°; C4-O5-C6-C7 -69°; C3-C4-C17-C18 98°                                  1.29
4          H23-O1-N2-C3 -178°; N2-C3-C4-O5 155°; C3-C4-O5-C6 -179°; C4-O5-C6-C7 -176°; C3-C4-C17-C18 -72°                                1.35
5          H23-O1-N2-C3 -178°; N2-C3-C4-O5 150°; C3-C4-O5-C6 -167°; C4-O5-C6-C7 -152°; C3-C4-C17-C18 -82°                                1.37

**O/N=C\[C@@H](O[C@H]1CCCCc2nc[nH]c2C1)c1ccccc1**

conformer  shape                                                                                          ΔE (kcal/mol)
1          H23-O1-N2-C3 -178°; N2-C3-C4-O5 155°; C3-C4-O5-C6 -134°; C4-O5-C6-C7 172°; C3-C4-C17-C18 109°  0.00
2          H23-O1-N2-C3 -177°; N2-C3-C4-O5 136°; C3-C4-O5-C6 -87°; C4-O5-C6-C7 156°; C3-C4-C17-C18 -122°  1.01
3          H23-O1-N2-C3 -177°; N2-C3-C4-O5 137°; C3-C4-O5-C6 -90°; C4-O5-C6-C7 157°; C3-C4-C17-C18 58°    1.16
4          H23-O1-N2-C3 -178°; N2-C3-C4-O5 153°; C3-C4-O5-C6 -166°; C4-O5-C6-C7 86°; C3-C4-C17-C18 99°    1.28
5          H23-O1-N2-C3 177°; N2-C3-C4-O5 112°; C3-C4-O5-C6 -68°; C4-O5-C6-C7 162°; C3-C4-C17-C18 79°     2.03

**O/N=C/[C@@H](Oc1c[nH]cn1)c1cnncn1**

conformer  shape                                                                                           ΔE (kcal/mol)
1          H17-O1-N2-C3 180°; N2-C3-C4-O5 122°; C3-C4-O5-C6 -168°; C4-O5-C6-C7 -177°; C3-C4-C11-C12 -102°  0.00
2          H17-O1-N2-C3 179°; N2-C3-C4-O5 125°; C3-C4-O5-C6 -173°; C4-O5-C6-C7 -169°; C3-C4-C11-C12 123°   0.01
3          H17-O1-N2-C3 179°; N2-C3-C4-O5 -111°; C3-C4-O5-C6 -77°; C4-O5-C6-C7 -177°; C3-C4-C11-C12 -90°   0.28
4          H17-O1-N2-C3 -179°; N2-C3-C4-O5 102°; C3-C4-O5-C6 62°; C4-O5-C6-C7 -174°; C3-C4-C11-C12 -153°   0.59
5          H17-O1-N2-C3 -179°; N2-C3-C4-O5 103°; C3-C4-O5-C6 66°; C4-O5-C6-C7 178°; C3-C4-C11-C12 -155°    0.60